Dissociation curves, computed (isolated molecules, molecules kept rigid in the shapes that they have in contact, zero with the same shapes far apart, from a machine-learned potential, ±0.004 eV)

CS(C)(=O)=O and CC(C)C, S···C

| distance (Å) | interaction energy (eV) |
| --- | --- |
| 3.87 | -0.062 |
| 4.07 | -0.122 |
| 4.27 | -0.136 |
| 4.47 | -0.128 |
| 4.67 | -0.111 |
| 4.97 | -0.084 |
| 5.27 | -0.060 |
| 5.77 | -0.034 |
| 6.27 | -0.019 |
| 7.27 | -0.007 |
| 8.27 | -0.003 |
| 10.27 | -0.001 |

O=C=CF and Oc1ccccc1, C···C

| distance (Å) | interaction energy (eV) |
| --- | --- |
| 2.86 | -0.089 |
| 3.06 | -0.186 |
| 3.26 | -0.208 |
| 3.46 | -0.196 |
| 3.66 | -0.171 |
| 3.96 | -0.133 |
| 4.26 | -0.101 |
| 4.76 | -0.064 |
| 5.26 | -0.041 |
| 6.26 | -0.019 |
| 7.26 | -0.010 |
| 9.26 | -0.004 |

[F-] and CO, F···H

| distance (Å) | interaction energy (eV) |
| --- | --- |
| 0.95 | -0.312 |
| 1.15 | -1.351 |
| 1.35 | -1.544 |
| 1.55 | -1.453 |
| 1.75 | -1.276 |
| 2.05 | -1.003 |
| 2.35 | -0.780 |
| 2.85 | -0.527 |
| 3.35 | -0.373 |
| 4.35 | -0.210 |
| 5.35 | -0.131 |
| 7.35 | -0.065 |

C#CC[C@@H](O)[SiH3] and N#Cc1ccccc1, Si···C

| distance (Å) | interaction energy (eV) |
| --- | --- |
| 3.75 | -0.165 |
| 3.95 | -0.223 |
| 4.15 | -0.238 |
| 4.35 | -0.228 |
| 4.55 | -0.206 |
| 4.85 | -0.168 |
| 5.15 | -0.131 |
| 5.65 | -0.085 |
| 6.15 | -0.055 |
| 7.15 | -0.026 |
| 8.15 | -0.014 |
| 10.15 | -0.005 |

CS and FF, S···F

| distance (Å) | interaction energy (eV) |
| --- | --- |
| 2.50 | -0.019 |
| 2.70 | -0.063 |
| 2.90 | -0.073 |
| 3.10 | -0.069 |
| 3.30 | -0.059 |
| 3.60 | -0.044 |
| 3.90 | -0.030 |
| 4.40 | -0.016 |
| 4.90 | -0.008 |
| 5.90 | -0.002 |
| 6.90 | -0.001 |
| 8.90 | 0.000 |

FC(F)/C=C/P and Cl, P···Cl

| distance (Å) | interaction energy (eV) |
| --- | --- |
| 3.41 | -0.071 |
| 3.61 | -0.133 |
| 3.81 | -0.148 |
| 4.01 | -0.140 |
| 4.21 | -0.122 |
| 4.51 | -0.093 |
| 4.81 | -0.069 |
| 5.31 | -0.041 |
| 5.81 | -0.025 |
| 6.81 | -0.010 |
| 7.81 | -0.003 |
| 9.81 | -0.001 |